# Bond strengths of c1ccc(C2CN(C3CC3)CCO2)cc1, computed (gas phase, 298.15 K, ±0.6 kcal/mol)

bond: radicals formed | bond dissociation enthalpy (kcal/mol)
- C-H: c1ccc([C]2CN(C3CC3)CCO2)cc1 + hydrogen atom, [H] | 86.4
- C-N: c1ccc(C2C[N]CCO2)cc1 + [CH]1CC1 | 91.6
- C-H: [CH]1COC(c2ccccc2)CN1C1CC1 + hydrogen atom, [H] | 93.5
- C-H: [CH]1C(c2ccccc2)OCCN1C1CC1 + hydrogen atom, [H] | 93.9
- C-H: [CH]1CN(C2CC2)CC(c2ccccc2)O1 + hydrogen atom, [H] | 97.3
- C-H: c1ccc(C2CN([C]3CC3)CCO2)cc1 + hydrogen atom, [H] | 100.0
- C-C: phenyl radical, [c]1ccccc1 + [CH]1CN(C2CC2)CCO1 | 101.6
- C-H: [CH]1CC1N1CCOC(c2ccccc2)C1 + hydrogen atom, [H] | 109.5
- C-H: [c]1ccccc1C1CN(C2CC2)CCO1 + hydrogen atom, [H] | 112.3
- C-H: [c]1cccc(C2CN(C3CC3)CCO2)c1 + hydrogen atom, [H] | 112.4
- C-H: [c]1ccc(C2CN(C3CC3)CCO2)cc1 + hydrogen atom, [H] | 112.8